**Computed bond lengths and angles of CN(C)c1nnc2cnccc2n1 (isolated molecules, atoms numbered as in the SMILES, hydrogens last)**

bond	length (Å)
C1-N2	1.449
N2-C3	1.452
N2-C4	1.350
C4:N5	1.393
N5:N6	1.284
N6:C7	1.364
C7:C8	1.412
C8:N9	1.312
N9:C10	1.364
C10:C11	1.371
C11:C12	1.412
C12:N13	1.349
N13:C4	1.325
C12:C7	1.402

angle	value (degrees)
C1-N2-C3	116.4
C1-N2-C4	118.8
C3-N2-C4	122.1
N2-C4-N5	115.0
N2-C4-N13	119.0
N5-C4-N13	126.0
C4-N5-N6	118.9
N5-N6-C7	118.9
N6-C7-C8	119.2
N6-C7-C12	121.0
C8-C7-C12	119.8
C7-C8-N9	123.0
C8-N9-C10	116.8
N9-C10-C11	125.1